Computed electron affinities of radicals (gas phase, 298.15 K, ±0.5 kcal/mol)

| radical | anion | electron affinity (kcal/mol) |
| --- | --- | --- |
| [O]CC1CCCCCC1 | [O-]CC1CCCCCC1 | 44.1 |
| [O]CC1CCCN1 | [O-]CC1CCCN1 | 49.5 |
| OCC1CCC[N]1 | OCC1CCC[N-]1 | 27.3 |
| [O]CC1CCCNC1 | [O-]CC1CCCNC1 | 45.2 |
| OCC1CCC[N]C1 | OCC1CCC[N-]C1 | 32.5 |